## Geometry (computed, isolated molecules, Å, at the energy minimum)

34
C10H23N
H 3.4744 -1.1853 0.4061
H -1.1485 -0.1729 0.7878
H 0.8967 -2.9455 2.4173
C -0.7749 1.4346 -0.5952
C 0.4613 -2.2587 1.6897
C -2.1257 -0.1827 -1.8436
H 2.4596 -2.5171 -0.1535
H -2.8001 1.6355 0.1763
C 1.8998 -0.3860 2.4959
H 2.3807 -1.0258 3.2372
H -1.0368 0.9906 -3.9110
C -1.9711 2.2709 -0.1366
H -0.1433 1.1127 1.4068
H 2.6081 0.3961 2.2158
C 2.7199 -1.9105 0.7153
H -1.6868 2.8878 0.7155
H -0.4189 -1.8065 2.1469
C -1.0333 1.5882 -2.9997
H 3.1672 -2.5652 1.4651
H 0.0575 2.1164 -0.7963
H 1.7059 0.4009 -0.1348
H -3.0892 0.3458 -1.7998
H -2.1144 -0.7772 -2.7568
H -0.1503 2.2260 -3.0127
C 1.4859 -1.2045 1.2742
N -0.9800 0.7064 -1.8513
H 0.7081 -0.9122 -0.7106
C -0.3259 0.4962 0.5237
H -1.9256 2.2320 -3.0200
H 1.0425 0.0874 2.9744
H -2.3285 2.9347 -0.9231
C 0.9212 -0.3010 0.1690
H -2.0712 -0.8678 -0.9995
H 0.1358 -2.8433 0.8274
SMILES: C[C@@H](CCC(C)(C)C)N(C)C

25
C7H14F3N
H -1.6161 -1.8414 1.6150
H -2.3029 1.2043 1.3050
H 1.4120 -0.1340 2.5484
C -1.6548 1.3879 0.4490
F 2.3573 -1.6257 -3.1429
H -0.9975 2.2229 0.6909
F 2.5981 0.4303 -2.5444
C 1.6867 -0.5291 -2.7655
H 0.7545 1.2443 -0.8573
H -1.5618 -0.6280 -0.2542
H -0.5516 0.8080 -1.9340
H 1.4657 0.9198 1.1403
H 1.4928 -1.1413 -0.7618
H -0.3600 -1.6804 2.8451
H 0.1607 -1.6044 -1.8091
C 0.7991 0.4373 1.8526
C 0.0624 0.4396 -1.1109
C -0.9712 -1.1309 2.1302
N -0.1050 -0.4721 1.1717
H -1.6055 -0.4348 2.6982
F 0.9585 -0.1354 -3.8215
C 0.8389 -0.7892 -1.5562
H -2.2849 1.6928 -0.3858
H 0.2795 1.2182 2.4252
C -0.8549 0.1411 0.0720
SMILES: C[C@@H](CCC(F)(F)F)N(C)C

22
C6H10N4O2
H -0.0856 0.0530 3.0519
H 1.1391 -1.5967 -0.0780
H 2.1386 -0.1578 0.0873
H 1.5301 -0.5541 -2.2685
C 0.6062 -0.3249 2.3008
N -3.6554 -2.5071 0.4547
N -1.5083 -1.6934 1.0511
N -2.6502 -2.0810 0.7118
O 2.0106 1.9480 -1.8545
H 1.5903 0.0957 2.5008
H 0.6660 -1.4065 2.4055
O -2.0212 0.2472 -0.0949
N -0.2503 2.0806 -1.8230
C 0.8064 -0.1004 -1.5946
H -0.1874 -0.4462 -1.8799
C 1.1353 -0.5079 -0.1582
C -1.2274 -0.3903 0.5631
H -0.1919 3.0837 -1.8130
C 0.1704 0.0629 0.8938
H -1.0928 1.6450 -1.4844
H 0.1516 1.1491 0.7985
C 0.9259 1.4011 -1.7703
SMILES: C[C@@H](CCC(N)=O)C(=O)N=[N+]=[N-]